**Condensation of the acid with methylamine with CN by substituent (computed, isolated molecules, 298.15 K, from a machine-learned potential, ±0.6 kcal/mol)**

substituent,molecule,product,reaction enthalpy (kcal/mol)
propynyl,CC#CN(B(O)O)C(=O)O,CC#CN(B(O)O)C(=O)NC + O,-11.1
hydroxy,O=C(O)N(O)B(O)O,CNC(=O)N(O)B(O)O + O,-10.2
aminomethyl,NCN(B(O)O)C(=O)O,CNC(=O)N(CN)B(O)O + O,-8.4
fluoromethyl,O=C(O)N(CF)B(O)O,CNC(=O)N(CF)B(O)O + O,-8.1
vinyl,C=CN(B(O)O)C(=O)O,C=CN(B(O)O)C(=O)NC + O,-7.5
H,O=C(O)NB(O)O,CNC(=O)NB(O)O + O,-4.3
2-oxopropyl,CC(=O)CN(B(O)O)C(=O)O,CNC(=O)N(CC(C)=O)B(O)O + O,-4.2